Calculated bonds broken and formed (gas phase, 298.15 K, bond dissociation enthalpies in kJ/mol, ±3 kJ/mol)

CC(=O)Nc1cscc1Cc1ccccc1 + [H][H] → c1ccccc1 + CC(=O)Nc1cscc1C: ΔH -23.9 kJ/mol
  broken: C-C in CC(=O)Nc1cscc1Cc1ccccc1 388.2, H-H in [H][H] 435.4
  formed: C-H in c1ccccc1 471.0, C-H in CC(=O)Nc1cscc1C 376.5